Computed positions (Å) and forces (eV/Å, ±0.009), a distorted molecule. Atoms in the order of the SMILES, hydrogens last

CSc1cc[nH]n1

Energy above the relaxed shape: 0.333 eV

atom x y z Fx Fy Fz
C1 -2.445 0.680 -0.162 -0.756 0.134 -0.170
S2 -1.614 -0.407 -1.297 2.997 0.170 1.589
C3 0.072 -0.298 -0.386 -1.538 -0.370 -1.207
C4 1.258 -0.967 -0.770 -0.158 -0.017 -0.088
C5 2.183 -0.588 0.172 0.015 -0.045 -0.031
N6 1.548 0.240 1.027 -0.147 -0.009 -0.090
N7 0.251 0.436 0.707 -0.280 -0.058 -0.208
H8 -2.036 1.686 -0.161 0.073 -0.050 -0.092
H9 -3.444 0.683 -0.590 -0.265 0.301 0.294
H10 -2.473 0.295 0.852 0.060 -0.110 -0.051
H11 1.404 -1.627 -1.606 -0.002 0.021 0.018
H12 3.220 -0.844 0.297 0.011 0.008 0.004
H13 1.922 0.702 1.832 -0.009 0.025 0.030